# Computed reaction enthalpies from bond strengths (gas phase, 298.15 K, bond dissociation enthalpies in kcal/mol, from a machine-learned potential, ±0.6 kcal/mol)

CCC1CC(Cc2ccccc2)OC1=O + hydrogen peroxide (OO) → water (O) + O=C1OC(Cc2ccccc2)CC1CCO: ΔH -61.5 kcal/mol
  broken: H-C in CCC1CC(Cc2ccccc2)OC1=O 101.0, O-O in hydrogen peroxide (OO) 50.1
  formed: H-O in water (O) 118.6, C-O in O=C1OC(Cc2ccccc2)CC1CCO 94.0